Effects of one substituent (computed, isolated molecules, 298.15 K, machine-learned potential, ±0.6 kcal/mol)

Bond dissociation enthalpy:

substituent	molecule	product	bond dissociation enthalpy (kcal/mol)
vinyl	C=CCC(O)CC=O	[CH2]C=C + O=CC[CH]O	72.5
phenyl	O=CCC(O)Cc1ccccc1	O=CC[CH]O + [CH2]c1ccccc1	75.4
ethynyl	C#CCC(O)CC=O	C#C[CH2] + O=CC[CH]O	76.5
dimethylamino	CN(C)CC(O)CC=O	[CH2]N(C)C + O=CC[CH]O	78.9
methylthio	CSCC(O)CC=O	[CH2]SC + O=CC[CH]O	79.4
formyl	O=CCC(O)CC=O	[CH2]C=O + O=CC[CH]O	80.2
cyano	N#CCC(O)CC=O	[CH2]C#N + O=CC[CH]O	80.6
amino	NCC(O)CC=O	[CH2]N + O=CC[CH]O	80.9
mercapto	O=CCC(O)CS	O=CC[CH]O + [CH2]S	81.0
acetyl	CC(=O)CC(O)CC=O	[CH2]C(C)=O + O=CC[CH]O	82.2
azidocarbonyl	[N-]=[N+]=NC(=O)CC(O)CC=O	[CH2]C(=O)N=[N+]=[N-] + O=CC[CH]O	82.6
acetamido	CC(=O)NCC(O)CC=O	[CH2]NC(C)=O + O=CC[CH]O	82.9
carboxy	O=CCC(O)CC(=O)O	O=CC[CH]O + [CH2]C(=O)O	83.5
methoxy	COCC(O)CC=O	[CH2]OC + O=CC[CH]O	83.9
methoxycarbonyl	COC(=O)CC(O)CC=O	[CH2]C(=O)OC + O=CC[CH]O	83.9
cyclopropyl	O=CCC(O)CC1CC1	O=CC[CH]O + [CH2]C1CC1	84.1
hydroxy	O=CCC(O)CO	O=CC[CH]O + [CH2]O	85.3
tert-butyl	CC(C)(C)CC(O)CC=O	[CH2]C(C)(C)C + O=CC[CH]O	85.3
carbamoyl	NC(=O)CC(O)CC=O	[CH2]C(N)=O + O=CC[CH]O	85.6
chloro	O=CCC(O)CCl	O=CC[CH]O + [CH2]Cl	85.6
acetoxy	CC(=O)OCC(O)CC=O	[CH2]OC(C)=O + O=CC[CH]O	86.0
ethyl	CCCC(O)CC=O	[CH2]CC + O=CC[CH]O	86.2
methyl	CCC(O)CC=O	[CH2]C + O=CC[CH]O	86.4
nitro	O=CCC(O)C[N+](=O)[O-]	O=CC[CH]O + [CH2][N+](=O)[O-]	86.5
isopropyl	CC(C)CC(O)CC=O	[CH2]C(C)C + O=CC[CH]O	86.7
bromo	O=CCC(O)CBr	O=CC[CH]O + [CH2]Br	86.7
H	CC(O)CC=O	[CH3] + O=CC[CH]O	87.3
aminomethyl	NCCC(O)CC=O	[CH2]CN + O=CC[CH]O	87.9
hydroxymethyl	O=CCC(O)CCO	O=CC[CH]O + [CH2]CO	87.9
benzyl	O=CCC(O)CCc1ccccc1	O=CC[CH]O + [CH2]Cc1ccccc1	88.1
fluoro	O=CCC(O)CF	O=CC[CH]O + [CH2]F	88.4
trifluoromethyl	O=CCC(O)CC(F)(F)F	O=CC[CH]O + [CH2]C(F)(F)F	88.7
methylsulfonyl	CS(=O)(=O)CC(O)CC=O	[CH2]S(C)(=O)=O + O=CC[CH]O	90.9

substituent	molecule	product	bond dissociation enthalpy (kcal/mol)
isopropyl	CC(C)CC(=O)OCC#N	CC(C)CC(=O)O[CH]C#N + [H]	90.2
methyl	CCC(=O)OCC#N	CCC(=O)O[CH]C#N + [H]	90.3
cyclopropyl	N#CCOC(=O)CC1CC1	N#C[CH]OC(=O)CC1CC1 + [H]	90.3
ethyl	CCCC(=O)OCC#N	CCCC(=O)O[CH]C#N + [H]	90.3
H	CC(=O)OCC#N	CC(=O)O[CH]C#N + [H]	90.3
dimethylamino	CN(C)CC(=O)OCC#N	CN(C)CC(=O)O[CH]C#N + [H]	90.4
phenyl	N#CCOC(=O)Cc1ccccc1	N#C[CH]OC(=O)Cc1ccccc1 + [H]	90.5
vinyl	C=CCC(=O)OCC#N	C=CCC(=O)O[CH]C#N + [H]	90.5
amino	N#CCOC(=O)CN	N#C[CH]OC(=O)CN + [H]	90.6
aminomethyl	N#CCOC(=O)CCN	N#C[CH]OC(=O)CCN + [H]	90.6
ethynyl	C#CCC(=O)OCC#N	C#CCC(=O)O[CH]C#N + [H]	90.6
methoxymethyl	COCCC(=O)OCC#N	COCCC(=O)O[CH]C#N + [H]	90.6
mercapto	N#CCOC(=O)CS	N#C[CH]OC(=O)CS + [H]	90.7
tert-butyl	CC(C)(C)CC(=O)OCC#N	CC(C)(C)CC(=O)O[CH]C#N + [H]	90.7
methoxy	COCC(=O)OCC#N	COCC(=O)O[CH]C#N + [H]	90.7
methylthio	CSCC(=O)OCC#N	CSCC(=O)O[CH]C#N + [H]	90.7
fluoro	N#CCOC(=O)CF	N#C[CH]OC(=O)CF + [H]	90.8
chloro	N#CCOC(=O)CCl	N#C[CH]OC(=O)CCl + [H]	90.8
trifluoromethyl	N#CCOC(=O)CC(F)(F)F	N#C[CH]OC(=O)CC(F)(F)F + [H]	90.8
hydroxymethyl	N#CCOC(=O)CCO	N#C[CH]OC(=O)CCO + [H]	90.8
acetyl	CC(=O)CC(=O)OCC#N	CC(=O)CC(=O)O[CH]C#N + [H]	90.9
methoxycarbonyl	COC(=O)CC(=O)OCC#N	COC(=O)CC(=O)O[CH]C#N + [H]	90.9
bromo	N#CCOC(=O)CBr	N#C[CH]OC(=O)CBr + [H]	91.0
acetoxy	CC(=O)OCC(=O)OCC#N	CC(=O)OCC(=O)O[CH]C#N + [H]	91.1
hydroxy	N#CCOC(=O)CO	N#C[CH]OC(=O)CO + [H]	91.1
carboxy	N#CCOC(=O)CC(=O)O	N#C[CH]OC(=O)CC(=O)O + [H]	91.1
benzyl	N#CCOC(=O)CCc1ccccc1	N#C[CH]OC(=O)CCc1ccccc1 + [H]	91.1
acetamido	CC(=O)NCC(=O)OCC#N	CC(=O)NCC(=O)O[CH]C#N + [H]	91.2
formyl	N#CCOC(=O)CC=O	N#C[CH]OC(=O)CC=O + [H]	91.4
carbamoyl	N#CCOC(=O)CC(N)=O	N#C[CH]OC(=O)CC(N)=O + [H]	91.4
peroxycarboxy	N#CCOC(=O)CC(=O)OO	N#C[CH]OC(=O)CC(=O)OO + [H]	91.5
nitro	N#CCOC(=O)C[N+](=O)[O-]	N#C[CH]OC(=O)C[N+](=O)[O-] + [H]	91.6
methylsulfonyl	CS(=O)(=O)CC(=O)OCC#N	CS(=O)(=O)CC(=O)O[CH]C#N + [H]	91.9
cyano	N#CCOC(=O)CC#N	N#C[CH]OC(=O)CC#N + [H]	92.0
sulfooxy	N#CCOC(=O)COS(=O)(=O)O	N#C[CH]OC(=O)COS(=O)(=O)O + [H]	92.3

Reduction of the hydroperoxide with hydrogen with [H][H]:

substituent	molecule	product	reaction enthalpy (kcal/mol)
dihydroxyboryl	OOCB(O)O	OCB(O)O + O	-79.0
trifluoromethyl	OOCC(F)(F)F	OCC(F)(F)F + O	-77.7
difluoromethyl	OOCC(F)F	OCC(F)F + O	-77.7
carboxymethyl	O=C(O)CCOO	O=C(O)CCO + O	-77.7
formyl	O=CCOO	O=CCO + O	-77.6
chloromethyl	OOCCCl	OCCCl + O	-77.2
2-oxopropyl	CC(=O)CCOO	CC(=O)CCO + O	-76.8
carbamoyl	NC(=O)COO	NC(=O)CO + O	-76.8
acetamido	CC(=O)NCOO	CC(=O)NCO + O	-76.8
methylsulfinyl	CS(=O)COO	CS(=O)CO + O	-76.8
carboxy	O=C(O)COO	O=C(O)CO + O	-76.7
nitro	O=[N+]([O-])COO	O=[N+]([O-])CO + O	-76.6
methoxycarbonyl	COC(=O)COO	COC(=O)CO + O	-76.5
methoxymethyl	COCCOO	COCCO + O	-76.4
cyanomethyl	N#CCCOO	N#CCCO + O	-76.4
allyl	C=CCCOO	C=CCCO + O	-76.3
phenoxy	OOCOc1ccccc1	OCOc1ccccc1 + O	-76.2
hydroxy	OCOO	OCO + O	-76.1
chloro	OOCCl	OCCl + O	-75.8
oxiranyl	OOCC1CO1	OCC1CO1 + O	-75.7
hydroxymethyl	OCCOO	OCCO + O	-75.7
bromo	OOCBr	OCBr + O	-75.7
4-pyridyl	OOCc1ccncc1	OCc1ccncc1 + O	-75.6
4-nitrophenyl	O=[N+]([O-])c1ccc(COO)cc1	O=[N+]([O-])c1ccc(CO)cc1 + O	-75.6
cyclobutyl	OOCC1CCC1	OCC1CCC1 + O	-75.6
vinyl	C=CCOO	C=CCO + O	-75.6
isopropenyl	C=C(C)COO	C=C(C)CO + O	-75.6
ethynyl	C#CCOO	C#CCO + O	-75.5
methylthio	CSCOO	CSCO + O	-75.3
4-cyanophenyl	N#Cc1ccc(COO)cc1	N#Cc1ccc(CO)cc1 + O	-75.3
ethyl	CCCOO	CCCO + O	-75.2
2-thienyl	OOCc1cccs1	OCc1cccs1 + O	-75.1
dimethylphosphino	CP(C)COO	CP(C)CO + O	-74.9
2-hydroxyethyl	OCCCOO	OCCCO + O	-74.8
dimethylamino	CN(C)COO	CN(C)CO + O	-74.8
4-methoxyphenyl	COc1ccc(COO)cc1	COc1ccc(CO)cc1 + O	-74.7
4-aminophenyl	Nc1ccc(COO)cc1	Nc1ccc(CO)cc1 + O	-74.7
4-chlorophenyl	OOCc1ccc(Cl)cc1	OCc1ccc(Cl)cc1 + O	-74.5
silyl	OOC[SiH3]	OC[SiH3] + O	-74.2
4-fluorophenyl	OOCc1ccc(F)cc1	OCc1ccc(F)cc1 + O	-74.2